## Heats of reaction, calculated (isolated molecules, 298.15 K, ±0.5 to 1.1 kcal/mol)

reaction: ΔH (kcal/mol) | Gibbs energy of reaction (kcal/mol)
- OCCC1CCC(S)C1 + ClCl ⇌ OCC(Cl)C1CCC(S)C1 + Cl: -32.8 | -31.3
- OCCC1CCC(S)C1 + C ⇌ CCC1CCC(S)C1 + CO: 5.7 | 3.7
- OCCC1CCC(S)C1 + C ⇌ CC1CCC(S)C1 + CCO: 2.6 | 0.7
- OCCC1CCC(S)C1 ⇌ O=CCC1CCC(S)C1 + [H][H]: 16.3 | 7.6
- OCCC1CCC(c2ccc(C(F)(F)F)cc2)C1 ⇌ O=CCC1CCC(c2ccc(C(F)(F)F)cc2)C1 + [H][H]: 16.2 | 7.6
- OCCC1CCC(c2ccc(C(F)(F)F)cc2)C1 + O[N+](=O)[O-] ⇌ O=[N+]([O-])c1cc(C2CCC(CCO)C2)ccc1C(F)(F)F + O: -23.0 | -21.4
- OCCC1CCC(c2ccc(C(F)(F)F)cc2)C1 + ClCl ⇌ OCCC1CCC(c2ccc(C(F)(F)F)cc2Cl)C1 + Cl: -28.4 | -28.1
- OCCC1CCC(c2ccc(C(F)(F)F)cc2)C1 ⇌ C=CC1CCC(c2ccc(C(F)(F)F)cc2)C1 + O: 8.1 | -3.3
- OCCC1CCCC1 + ClCl ⇌ OCCC1CCC(Cl)C1 + Cl: -32.2 | -30.8
- OCCC1CCCC1 + C ⇌ CCC1CCCC1 + CO: 5.6 | 3.8
- OCCC1CCCC1 ⇌ O=CCC1CCCC1 + [H][H]: 16.1 | 7.5
- OCCC1CCCC1 + ClCl ⇌ OC(Cl)CC1CCCC1 + Cl: -35.4 | -34.4